Bond dissociation enthalpy by substituent (calculated, isolated molecules, 298.15 K, ±2 kJ/mol):

substituent: molecule | product | bond dissociation enthalpy (kJ/mol)
acetamido: CC(=O)NCCC(C)CO | [CH2]C(CO)CCNC(C)=O + [H] | 417.6
carboxy: CC(CO)CCC(=O)O | [CH2]C(CO)CCC(=O)O + [H] | 422.1
mercapto: CC(CO)CCS | [CH2]C(CO)CCS + [H] | 422.6
amino: CC(CO)CCN | [CH2]C(CO)CCN + [H] | 423.4
isopropyl: CC(C)CCC(C)CO | [CH2]C(CO)CCC(C)C + [H] | 424.1
hydroxy: CC(CO)CCO | [CH2]C(CO)CCO + [H] | 424.2
vinyl: C=CCCC(C)CO | [CH2]C(CO)CCC=C + [H] | 424.5
cyano: CC(CO)CCC#N | [CH2]C(CO)CCC#N + [H] | 424.7
ethynyl: C#CCCC(C)CO | C#CCCC([CH2])CO + [H] | 424.8
bromo: CC(CO)CCBr | [CH2]C(CO)CCBr + [H] | 427.1
methylthio: CSCCC(C)CO | [CH2]C(CO)CCSC + [H] | 427.3
nitro: CC(CO)CC[N+](=O)[O-] | [CH2]C(CO)CC[N+](=O)[O-] + [H] | 427.6

dimethylamino: CN(C)c1ccc2ccoc2c1 | CN(C)c1[c]cc2ccoc2c1 + [H] | 466.5
isopropyl: CC(C)c1ccc2ccoc2c1 | CC(C)c1[c]cc2ccoc2c1 + [H] | 470.7
vinyl: C=Cc1ccc2ccoc2c1 | C=Cc1[c]cc2ccoc2c1 + [H] | 471.3
aminomethyl: NCc1ccc2ccoc2c1 | NCc1[c]cc2ccoc2c1 + [H] | 472.5
ethyl: CCc1ccc2ccoc2c1 | CCc1[c]cc2ccoc2c1 + [H] | 473.1
methylthio: CSc1ccc2ccoc2c1 | CSc1[c]cc2ccoc2c1 + [H] | 473.4
acetamido: CC(=O)Nc1ccc2ccoc2c1 | CC(=O)Nc1[c]cc2ccoc2c1 + [H] | 474.6
hydroxymethyl: OCc1ccc2ccoc2c1 | OCc1[c]cc2ccoc2c1 + [H] | 476.0
methoxycarbonyl: COC(=O)c1ccc2ccoc2c1 | COC(=O)c1[c]cc2ccoc2c1 + [H] | 478.0
ethynyl: C#Cc1ccc2ccoc2c1 | C#Cc1[c]cc2ccoc2c1 + [H] | 478.9
bromo: Brc1ccc2ccoc2c1 | Brc1[c]cc2ccoc2c1 + [H] | 479.0
fluoro: Fc1ccc2ccoc2c1 | Fc1[c]cc2ccoc2c1 + [H] | 483.9

dimethylamino: COC(=O)c1cccc(NC(=O)CN(C)C)c1 | COC(=O)c1[c]c(NC(=O)CN(C)C)ccc1 + [H] | 477.8
ethyl: CCCC(=O)Nc1cccc(C(=O)OC)c1 | CCCC(=O)Nc1[c]c(C(=O)OC)ccc1 + [H] | 478.2
tert-butyl: COC(=O)c1cccc(NC(=O)CC(C)(C)C)c1 | COC(=O)c1[c]c(NC(=O)CC(C)(C)C)ccc1 + [H] | 478.4
H: COC(=O)c1cccc(NC(C)=O)c1 | COC(=O)c1[c]c(NC(C)=O)ccc1 + [H] | 478.4
hydroxymethyl: COC(=O)c1cccc(NC(=O)CCO)c1 | COC(=O)c1[c]c(NC(=O)CCO)ccc1 + [H] | 478.8
methoxy: COCC(=O)Nc1cccc(C(=O)OC)c1 | COCC(=O)Nc1[c]c(C(=O)OC)ccc1 + [H] | 479.0
methylthio: COC(=O)c1cccc(NC(=O)CSC)c1 | COC(=O)c1[c]c(NC(=O)CSC)ccc1 + [H] | 479.2
formyl: COC(=O)c1cccc(NC(=O)CC=O)c1 | COC(=O)c1[c]c(NC(=O)CC=O)ccc1 + [H] | 479.4
chloro: COC(=O)c1cccc(NC(=O)CCl)c1 | COC(=O)c1[c]c(NC(=O)CCl)ccc1 + [H] | 479.4
nitro: COC(=O)c1cccc(NC(=O)C[N+](=O)[O-])c1 | COC(=O)c1[c]c(NC(=O)C[N+](=O)[O-])ccc1 + [H] | 479.9
methylsulfonyl: COC(=O)c1cccc(NC(=O)CS(C)(=O)=O)c1 | COC(=O)c1[c]c(NC(=O)CS(C)(=O)=O)ccc1 + [H] | 480.0
cyclopropyl: COC(=O)c1cccc(NC(=O)CC2CC2)c1 | COC(=O)c1[c]c(NC(=O)CC2CC2)ccc1 + [H] | 482.2